Reaction enthalpies from bond strengths (calculated, isolated molecules, 298.15 K, bond dissociation enthalpies in kcal/mol, ±0.5 kcal/mol)

C=CCN1C=CNC=C1 + OO -> ON1C=CNC=C1 + C=CCO; broken N-C in C=CCN1C=CNC=C1 32.1, O-O in OO 50.1; formed N-O in ON1C=CNC=C1 28.7, C-O in C=CCO 79.2; ΔH 82.2 - 107.9 = -25.7 kcal/mol